## Enthalpies of isomers (calculated, gas phase, 298.15 K)

### C10H12N6 (±0.7 kcal/mol)

| isomer | relative enthalpy (kcal/mol) |
| --- | --- |
| c1cc2c(c(Cc3nnn[nH]3)n1)CCNC2 | 0.0 |
| C=Cn1nnnc1N(CN)c1ccccc1 | 22.8 |
| c1cc2c(c(NCNc3nn[nH]n3)c1)CC2 | 25.7 |

### C10H18O2S2 (±0.2 kcal/mol)

| isomer | relative enthalpy (kcal/mol) |
| --- | --- |
| C=C[C@H](S/C=C/S(C)(=O)=O)C(C)(C)C | 0.0 |
| C=C[C@H](S/C=C\S(C)(=O)=O)C(C)(C)C | 2.0 |